Reaction energies (calculated, gas phase, 298.15 K, ±0.6 kcal/mol)

reaction: reaction enthalpy (kcal/mol); Gibbs energy of reaction (kcal/mol)
- CC(=O)OOC(=O)CO + ClCl = O=C(CO)OOC(=O)CCl + Cl: -21.1; -20.1
- CC(=O)OOC(=O)CS + ClCl = CC(=O)OOC(=O)C(S)Cl + Cl: -23.6; -22.8
- CCC(=O)OOC(C)=O + ClCl = CCC(=O)OOC(=O)CCl + Cl: -21.6; -20.7
- C#CCOOC(C)=O + [H][H] = C=CCOOC(C)=O: -43.7; -34.8
- CC(=O)OOCB(O)O + [H][H] = CC(=O)O + OCB(O)O: -73.2; -77.3
- CC(=O)OOCC(N)=O + ClCl = NC(=O)COOC(=O)CCl + Cl: -21.4; -20.5
- CC(=O)OOCCC#N + ClCl = CC(=O)OOCC(Cl)C#N + Cl: -21.7; -21.3
- CC(=O)OOCCO = C=COOC(C)=O + O: 11.3; -0.8
- CC(=O)OOCCl + O = CC(=O)OOCO + Cl: -2.3; -1.3
- CC(=O)OOCO + C = CC + O=COOCO: 10.4; 10.2
- CC(=O)OOCP(C)C + ClCl = CP(C)COOC(=O)CCl + Cl: -21.5; -20.4
- CC(=O)OOCS(C)=O + C = CC + CS(=O)COOC=O: 11.4; 10.0